## Computed geometry (gas phase, Å, at the energy minimum)

26
C12H11F2N
C 2.0513 -1.5423 -0.5610
C 2.2615 -1.1653 0.7371
H -0.7039 -1.4698 -4.2417
F -2.1999 1.2215 3.1101
C -0.5238 -1.1596 -3.2222
C -0.0788 -0.3303 -0.5763
H 1.5369 -0.0001 2.4083
H -1.5164 2.8850 1.4365
C -1.0031 0.6974 2.7502
H -0.9854 -0.3659 2.9720
H -2.4085 -0.1173 -3.0462
H -2.0229 0.5900 -0.7215
H -0.6968 2.4239 -0.0609
C 1.3325 -0.3324 1.4005
C 0.6307 -1.5302 -2.5833
C -1.4895 -0.3851 -2.5442
C 0.1866 0.0819 0.7644
C -1.2747 0.0186 -1.2509
H 2.7715 -2.1604 -1.0802
H 1.3688 -2.1384 -3.0896
C -0.6680 2.3476 1.0223
H 3.1534 -1.4814 1.2594
F -0.0945 1.3147 3.5854
C 0.8798 -1.1332 -1.2464
H 0.2592 2.7964 1.3846
N -0.7661 0.9347 1.3936

Structure: CN(c1cccc2ccccc12)C(F)F

47
C16H24N4O3
C 2.4281 2.0810 -0.9464
H -2.9867 -3.9949 -0.3855
N 2.4762 4.2421 0.8108
H 0.0049 1.1633 1.3463
C -1.0250 -1.1011 2.5714
H -3.2600 -1.6078 -0.6679
C -0.3990 -1.0752 0.0943
H 2.3936 1.2329 -1.6153
H -2.7197 -3.6121 -4.0612
C 4.1951 5.3923 -0.4222
N -1.2887 -0.7452 1.1976
H -0.1442 -1.7238 2.6520
C 3.2792 4.2055 -0.2467
H 0.6069 -4.4011 0.6458
H -3.8826 1.3715 1.6363
C 3.2847 3.1406 -1.1544
C -1.1889 -1.3307 -1.2076
H 3.9659 5.8716 -1.3794
H -2.4042 0.5083 -0.0220
N -2.2741 -3.2992 -0.1912
H -0.8691 -0.2052 3.1824
O 4.0669 6.3186 0.6212
H 0.9970 3.2761 1.8714
H 1.1787 -2.0518 1.2130
H 3.9563 3.1590 -2.0020
C 1.6431 3.2123 1.0040
O -2.9412 -2.5288 -2.3858
C -0.1588 -3.6250 0.6283
H -1.1800 -3.0666 -3.3776
H -3.0828 0.3787 2.9740
H -2.0565 -4.4023 -2.6152
H 3.3688 5.9682 1.1927
H -0.4917 -1.7843 -1.9075
C -2.1720 -3.4522 -3.1373
H -1.4829 -0.3799 -1.6506
H 5.2279 5.0358 -0.4772
C 0.6358 1.0239 0.4653
N 0.5592 -0.0102 -0.2690
C 0.5099 -2.2837 0.3821
C 1.5777 2.1087 0.1653
H 1.1479 -2.3705 -0.4968
C -2.4457 -2.1888 -1.1006
C -2.2982 0.1689 0.9986
H -1.8745 -1.6473 2.9892
H -0.7113 -3.6489 1.5670
O -1.0403 -3.9873 -0.4251
C -3.1255 0.6650 1.9354

Structure: C=CN(C)[C@@]1(/N=C/c2ccc(CO)nc2)CCON[C@H](OC)C1